Computed conformers of COC(COc1ccccc1)OC (isolated molecules, atoms numbered as in the SMILES, hydrogens last, ±0.1 kcal/mol):

{"conformer": "1", "shape": "C1-O2-C3-C4 -170°; O2-C3-C4-O5 -177°; C3-C4-O5-C6 -179°; C4-O5-C6-C7 0°; O2-C3-O12-C13 66°", "delta_e_kcal_per_mol": 0.00}
{"conformer": "2", "shape": "C1-O2-C3-C4 -175°; O2-C3-C4-O5 174°; C3-C4-O5-C6 179°; C4-O5-C6-C7 179°; O2-C3-O12-C13 -142°", "delta_e_kcal_per_mol": 0.71}
{"conformer": "3", "shape": "C1-O2-C3-C4 60°; O2-C3-C4-O5 160°; C3-C4-O5-C6 179°; C4-O5-C6-C7 1°; O2-C3-O12-C13 -68°", "delta_e_kcal_per_mol": 0.80}
{"conformer": "4", "shape": "C1-O2-C3-C4 -172°; O2-C3-C4-O5 -173°; C3-C4-O5-C6 -77°; C4-O5-C6-C7 -6°; O2-C3-O12-C13 67°", "delta_e_kcal_per_mol": 0.90}
{"conformer": "5", "shape": "C1-O2-C3-C4 -176°; O2-C3-C4-O5 176°; C3-C4-O5-C6 -79°; C4-O5-C6-C7 -3°; O2-C3-O12-C13 -143°", "delta_e_kcal_per_mol": 1.41}